Enthalpies of isomers, calculated (isolated molecules, 298.15 K):

**C6H10N2O4 (±0.2 kcal/mol)**

isomer	enthalpy above the lowest of these (kcal/mol)
CC(=O)NC/C=C\CO[N+](=O)[O-]	0.0
CC(=O)NC/C=C/CO[N+](=O)[O-]	0.2

**C13H15NO3 (±0.3 kcal/mol)**

isomer	enthalpy above the lowest of these (kcal/mol)
CC(=O)N[C@H]1C[C@@H](Cc2ccccc2)C(=O)O1	0.0
CC(=O)N[C@H]1C[C@H](Cc2ccccc2)C(=O)O1	0.2

**C13H20N6O2S2 (±1 kcal/mol)**

isomer	enthalpy above the lowest of these (kcal/mol)
CSc1cc([C@](NO)([C@@H]2CN[C@H](CN)C2)[C@H](C#N)C(N)=O)sn1	0.0
CCS[C@]1(C)[C@H](C#N)N(C)c2c(NN)cncc2[C@H]1S(N)(=O)=O	3.8